## Calculated bonds broken and formed (isolated molecules, 298.15 K, bond dissociation enthalpies in kcal/mol, ±0.5 kcal/mol)

CS(=O)(=O)N(F)C(=O)O + Cl → CS(=O)(=O)N(Cl)C(=O)O + F: ΔH -27.1 kcal/mol
  broken: N-F in CS(=O)(=O)N(F)C(=O)O 65.6, Cl-H in Cl 103.0
  formed: N-Cl in CS(=O)(=O)N(Cl)C(=O)O 59.4, F-H in F 136.3

CS(=O)NC(=O)O + OO → CS(=O)NO + O=C(O)O: ΔH -28.9 kcal/mol
  broken: N-C in CS(=O)NC(=O)O 86.3, O-O in OO 50.1
  formed: N-O in CS(=O)NO 54.1, C-O in O=C(O)O 111.2

Cc1ccc(NC(=O)O)cc1 + [H][H] → O=C(O)Nc1ccccc1 + C: ΔH -10.4 kcal/mol
  broken: C-C in Cc1ccc(NC(=O)O)cc1 103.8, H-H in [H][H] 104.1
  formed: C-H in O=C(O)Nc1ccccc1 113.6, C-H in C 104.7